Geometry of F[C@H]1CO[C@H](C2CC2)C1, C7H11FO, computed (isolated molecules, Å, at the energy minimum)

20
F[C@H]1CO[C@H](C2CC2)C1
F -2.6143 -1.4651 -0.1334
C -1.3012 -1.9314 -0.2250
C -0.7355 -1.5682 -1.5936
O 0.1097 -0.4371 -1.4116
C -0.1075 0.0930 -0.1018
C 1.0978 0.8580 0.3294
C 0.9148 1.9761 1.3181
C 1.2455 2.2822 -0.1154
C -0.4341 -1.1406 0.7292
H -1.3350 -3.0014 -0.0352
H -1.5569 -1.3355 -2.2732
H -0.1383 -2.3766 -2.0141
H -0.9754 0.7656 -0.1180
H 2.0023 0.2693 0.4081
H -0.0903 2.1816 1.6571
H 1.6834 2.1232 2.0605
H 2.2366 2.6420 -0.3421
H 0.4597 2.6835 -0.7377
H -0.9471 -0.9281 1.6635
H 0.4859 -1.6904 0.9350

Rotational constants (GHz): 3.613, 0.988, 0.886